Computed conformers (isolated molecules, atoms numbered as in the SMILES, hydrogens last, ±0.004 eV)

**c1ccc(Oc2ccc(C3CC3)[nH]2)cc1**

conformer	shape	relative energy (eV)
1	C3-C4-O5-C6 5°; C4-O5-C6-C7 -97°; C8-C9-C10-C11 -30°	0.000
2	C3-C4-O5-C6 -179°; C4-O5-C6-C7 93°; C8-C9-C10-C11 30°	0.000
3	C3-C4-O5-C6 177°; C4-O5-C6-C7 97°; C8-C9-C10-C11 -108°	0.001
4	C3-C4-O5-C6 -91°; C4-O5-C6-C7 5°; C8-C9-C10-C11 104°	0.064

**CC(C)(CBr)n1ccc2cc(NO)c(S(N)(=O)=O)cc21**

conformer	shape	relative energy (eV)
1	C1-C2-C4-Br5 -176°; C1-C2-N6-C7 -123°; C10-C11-N12-O13 13°; C11-N12-O13-H33 -120°; C11-C14-S15-N16 -65°; hydrogen bond N12-H···O17 2.14 Å	0.000
2	C1-C2-C4-Br5 65°; C1-C2-N6-C7 -3°; C10-C11-N12-O13 13°; C11-N12-O13-H33 -118°; C11-C14-S15-N16 -70°; hydrogen bond N12-H···O18 2.13 Å	0.087
3	C1-C2-C4-Br5 -65°; C1-C2-N6-C7 5°; C10-C11-N12-O13 -21°; C11-N12-O13-H33 122°; C11-C14-S15-N16 -57°	0.185
4	C1-C2-C4-Br5 -66°; C1-C2-N6-C7 -175°; C10-C11-N12-O13 12°; C11-N12-O13-H33 -118°; C11-C14-S15-N16 -69°; hydrogen bond N12-H···O17 2.14 Å	0.206
5	C1-C2-C4-Br5 -65°; C1-C2-N6-C7 3°; C10-C11-N12-O13 19°; C11-N12-O13-H33 -121°; C11-C14-S15-N16 158°; hydrogen bond N12-H···O18 2.03 Å	0.229

**FC(F)c1ccccc1Oc1nnno1**

conformer	shape	relative energy (eV)
1	F1-C2-C4-C5 115°; C8-C9-O10-C11 -73°; C9-O10-C11-N12 5°	0.000
2	F1-C2-C4-C5 -24°; C8-C9-O10-C11 -120°; C9-O10-C11-N12 0°	0.007
3	F1-C2-C4-C5 -113°; C8-C9-O10-C11 81°; C9-O10-C11-N12 178°	0.061
4	F1-C2-C4-C5 97°; C8-C9-O10-C11 55°; C9-O10-C11-N12 -167°	0.108
5	F1-C2-C4-C5 -127°; C8-C9-O10-C11 86°; C9-O10-C11-N12 -179°	0.110

**Nc1cccc(NCBr)c1**

conformer	shape	relative energy (eV)
1	H11-N1-C2-C3 27°; C5-C6-N7-C8 -174°; C6-N7-C8-Br9 70°	0.000
2	H11-N1-C2-C3 156°; C5-C6-N7-C8 -10°; C6-N7-C8-Br9 -70°	0.020
3	H11-N1-C2-C3 -26°; C5-C6-N7-C8 -17°; C6-N7-C8-Br9 -177°	0.270

**C[Si](C)(C)O/C=C/F**

conformer	shape	relative energy (eV)
1	C1-Si2-O5-C6 -60°; Si2-O5-C6-C7 179°	0.000
2	C1-Si2-O5-C6 180°; Si2-O5-C6-C7 1°	0.023

**CP(C)n1nnc2c(C(O)(F)F)c(C(N)=O)ccc21**

conformer	shape	relative energy (eV)
1	C1-P2-N4-N5 -50°; C7-C8-C9-O10 -20°; C8-C9-O10-H26 30°; C8-C13-C14-N15 52°; C13-C14-N15-H27 -18°; hydrogen bond O10-H···N6 1.84 Å	0.000
2	C1-P2-N4-N5 52°; C7-C8-C9-O10 -110°; C8-C9-O10-H26 -56°; C8-C13-C14-N15 136°; C13-C14-N15-H27 -176°; hydrogen bond O10-H···O16 1.76 Å	0.059
3	C1-P2-N4-N5 -129°; C7-C8-C9-O10 -109°; C8-C9-O10-H26 -57°; C8-C13-C14-N15 136°; C13-C14-N15-H27 -19°; hydrogen bond O10-H···O16 1.78 Å	0.207
4	C1-P2-N4-N5 -52°; C7-C8-C9-O10 -96°; C8-C9-O10-H26 171°; C8-C13-C14-N15 -53°; C13-C14-N15-H27 18°; hydrogen bond N15-H···O10 2.18 Å	0.216